**Computed effects of one substituent (gas phase, 298.15 K, machine-learned potential, ±2 kJ/mol)**

Bond dissociation enthalpy:

| substituent | molecule | product | bond dissociation enthalpy (kJ/mol) |
| --- | --- | --- | --- |
| acetamido | CC(=O)NCCC(C)CO | CC(=O)NCC[CH]CO + [CH3] | 356.8 |
| hydroxymethyl | CC(CO)CCCO | [CH3] + OC[CH]CCCO | 364.3 |
| hydroxy | CC(CO)CCO | [CH3] + OC[CH]CCO | 368.2 |
| dimethylamino | CC(CO)CCN(C)C | [CH3] + CN(C)CC[CH]CO | 368.2 |
| benzyl | CC(CO)CCCc1ccccc1 | [CH3] + OC[CH]CCCc1ccccc1 | 368.5 |
| methoxy | COCCC(C)CO | COCC[CH]CO + [CH3] | 368.7 |
| cyclopropyl | CC(CO)CCC1CC1 | [CH3] + OC[CH]CCC1CC1 | 369.7 |
| nitro | CC(CO)CC[N+](=O)[O-] | [CH3] + O=[N+]([O-])CC[CH]CO | 370.3 |
| amino | CC(CO)CCN | [CH3] + NCC[CH]CO | 370.3 |
| H | CCC(C)CO | CC[CH]CO + [CH3] | 370.5 |
| acetyl | CC(=O)CCC(C)CO | CC(=O)CC[CH]CO + [CH3] | 370.7 |
| methyl | CCCC(C)CO | CCC[CH]CO + [CH3] | 370.8 |
| carbamoyl | CC(CO)CCC(N)=O | [CH3] + NC(=O)CC[CH]CO | 370.8 |
| vinyl | C=CCCC(C)CO | C=CCC[CH]CO + [CH3] | 371.4 |
| acetoxy | CC(=O)OCCC(C)CO | CC(=O)OCC[CH]CO + [CH3] | 371.6 |
| phenyl | CC(CO)CCc1ccccc1 | [CH3] + OC[CH]CCc1ccccc1 | 372.8 |
| bromo | CC(CO)CCBr | [CH3] + OC[CH]CCBr | 373.1 |
| ethyl | CCCCC(C)CO | CCCC[CH]CO + [CH3] | 373.5 |
| trifluoromethyl | CC(CO)CCC(F)(F)F | [CH3] + OC[CH]CCC(F)(F)F | 373.7 |
| carboxy | CC(CO)CCC(=O)O | [CH3] + O=C(O)CC[CH]CO | 373.8 |

| substituent | molecule | product | bond dissociation enthalpy (kJ/mol) |
| --- | --- | --- | --- |
| cyclobutyl | N#CC(CC(F)(F)F)C1CCC1 | N#CC([CH]C(F)(F)F)C1CCC1 + [H] | 428.8 |
| 4-chlorophenyl | N#CC(CC(F)(F)F)c1ccc(Cl)cc1 | N#CC([CH]C(F)(F)F)c1ccc(Cl)cc1 + [H] | 431.1 |
| amino | N#CC(N)CC(F)(F)F | N#CC(N)[CH]C(F)(F)F + [H] | 433.3 |
| H | N#CCCC(F)(F)F | N#CC[CH]C(F)(F)F + [H] | 433.8 |
| cyanomethyl | N#CCC(C#N)CC(F)(F)F | N#CCC(C#N)[CH]C(F)(F)F + [H] | 434.3 |
| difluoromethyl | N#CC(CC(F)(F)F)C(F)F | N#CC([CH]C(F)(F)F)C(F)F + [H] | 436.4 |

Deprotonation enthalpy:

| substituent | molecule | product | deprotonation enthalpy (kJ/mol) |
| --- | --- | --- | --- |
| chloro | CS(=O)(=O)OCC(O)CCl | CS(=O)(=O)OCC([O-])CCl | 1450.2 |
| acetyl | CC(=O)CC(O)COS(C)(=O)=O | CC(=O)CC([O-])COS(C)(=O)=O | 1457.7 |
| ethynyl | C#CCC(O)COS(C)(=O)=O | C#CCC([O-])COS(C)(=O)=O | 1465.2 |
| tert-butyl | CC(C)(C)CC(O)COS(C)(=O)=O | CC(C)(C)CC([O-])COS(C)(=O)=O | 1470.9 |
| methoxy | COCC(O)COS(C)(=O)=O | COCC([O-])COS(C)(=O)=O | 1478.3 |
| H | CC(O)COS(C)(=O)=O | CC([O-])COS(C)(=O)=O | 1488.7 |
| ethyl | CCCC(O)COS(C)(=O)=O | CCCC([O-])COS(C)(=O)=O | 1516.6 |
| amino | CS(=O)(=O)OCC(O)CN | CS(=O)(=O)OCC([O-])CN | 1519.2 |